Car of single atoms of C and N, C22N4, computed:

Start (Å):
C -5.33 -0.00 0.01
C -3.81 -0.06 -0.13
C -2.17 -0.02 -0.02
C -0.67 0.05 -0.11
C 0.95 -0.09 -0.06
C 2.59 -0.08 0.05
C 4.04 -0.08 -0.02
C 5.26 0.30 0.04
C 5.39 1.90 0.03
C 4.06 2.14 0.04
C 2.49 2.32 0.02
C 1.94 3.80 -0.06
C 0.62 4.29 0.01
C -0.93 4.16 0.03
C -2.32 4.06 -0.03
C -3.04 2.48 0.05
C -4.33 2.22 -0.03
C -5.38 1.51 0.05
N -1.63 -1.53 0.03
N -4.80 -1.65 -0.05
N -3.93 -2.96 -0.08
N -2.48 -3.00 0.01
C 4.69 -1.62 -0.04
C 1.78 -1.66 -0.12
C 2.52 -2.87 0.04
C 3.98 -2.94 -0.04

Relaxed: C22N4
Energy released: 3548 kJ/mol, ±2%

Heated to 2200 K, 1.5 ps at each temperature: C22N2 and N2

* * *

Car of single atoms of C, H, N and O, C7H6N6O6:

Start (Å):
C (-4.35, -0.04, 0.13); O (-1.68, 0.03, -0.04); H (-0.56, -0.01, -0.04); C (0.74, -0.02, -0.03); N (2.05, -0.00, 0.00); O (3.23, 0.04, -0.02); H (4.38, 0.28, -0.02); C (4.34, 1.56, -0.16); N (3.43, 1.76, -0.07); O (2.07, 1.79, -0.09); H (1.56, 3.11, -0.01); C (0.49, 3.48, 0.12); N (-0.91, 3.52, 0.11); O (-1.89, 3.36, 0.10); H (-2.40, 2.03, 0.02); C (-3.49, 1.70, -0.01); N (-4.31, 1.31, -0.02); O (-1.38, -1.30, -0.02); H (-3.81, -1.36, 0.01); C (-3.24, -2.32, 0.09); N (-1.98, -2.26, -0.01); O (3.85, -1.36, -0.06); H (1.37, -1.34, 0.00); C (2.05, -2.37, -0.05); N (3.10, -2.34, 0.07)

Relaxed: C2HNO and 5 CHNO
Energy released: 1162 kcal/mol, ±2%

* * *

Heart of single atoms of Al and O, Al8O11:

Start (Å):
O 0.07 1.87 0.03
O 0.83 3.49 -0.04
O 4.14 4.27 0.06
Al 5.52 3.17 0.02
Al 5.91 1.37 0.05
O 5.42 -0.29 0.02
O 4.19 -1.63 -0.03
O 3.06 -2.97 -0.01
O 1.49 -4.18 -0.02
Al 0.46 -5.59 -0.04
O -1.58 -4.21 -0.06
O -3.03 -3.04 0.02
Al -4.25 -1.73 0.04
O -5.35 -0.25 -0.00
Al -5.99 1.38 0.04
Al -5.46 3.11 -0.04
Al -4.17 4.30 0.09
Al -2.42 4.31 -0.02
O -0.85 3.45 -0.08

Relaxed: Al8O7 and 2 O2
Energy released: 4827 kJ/mol, ±2%

Heated to 2200 K, 1.5 ps at each temperature: Al6O6, Al2O and 2 O2